# Calculated proton affinities of CN(C)COC(=O)CS (gas phase, 298.15 K, ±0.5 kcal/mol)

| ion formed | atom | proton affinity (kcal/mol) |
| --- | --- | --- |
| C[NH+](C)COC(=O)CS | N | 224.7 |